**Isomers (computed, isolated molecules, 298.15 K)**

C6H13N3O2SSi (±0.6 kcal/mol):

| isomer | relative enthalpy (kcal/mol) |
| --- | --- |
| C[Si](C)(C)NS(=O)(=O)c1ccn[nH]1 | 0.0 |
| C[Si](C)(C)CS(=O)(=O)c1ncn[nH]1 | 17.1 |
| C[C@H](Oc1nnns1)[Si](C)(C)CO | 53.7 |

C11H10O2S (±0.6 kcal/mol):

| isomer | relative enthalpy (kcal/mol) |
| --- | --- |
| C=C/C=C(\C(=O)c1cccs1)[C@H]1CO1 | 56.7 |
| C=C/C=C(/C(=O)C(C)=O)c1cccs1 | 32.4 |
| 1-methylsulfonylnaphthalene (CS(=O)(=O)c1cccc2ccccc12) | 0.0 |

C4H2N4O2 (±0.2 kcal/mol):

| isomer | relative enthalpy (kcal/mol) |
| --- | --- |
| C#CO/N=C\c1nnon1 | 1.5 |
| C#CO/N=C/c1nnon1 | 0.0 |